Bond strengths, calculated (gas phase, 298.15 K, some bonds left out, from a machine-learned potential, ±2 kJ/mol)

NC(=O)c1ccc(C(F)(F)F)o1:

| bond | radicals formed | bond dissociation enthalpy (kJ/mol) |
| --- | --- | --- |
| C-N | amino radical ([NH2]) + O=[C]c1ccc(C(F)(F)F)o1 | 426.3 |
| C-C | N[C]=O + FC(F)(F)c1cc[c]o1 | 460.0 |
| C-C | NC(=O)c1cc[c]o1 + F[C](F)F | 479.7 |
| C-F | NC(=O)c1ccc([C](F)F)o1 + fluorine atom ([F]) | 489.2 |
| N-H | [NH]C(=O)c1ccc(C(F)(F)F)o1 + hydrogen atom ([H]) | 477.9 |
| C-H | NC(=O)c1[c]cc(C(F)(F)F)o1 + hydrogen atom ([H]) | 510.5 |
| C-H | NC(=O)c1c[c]c(C(F)(F)F)o1 + hydrogen atom ([H]) | 507.8 |

NC(=O)c1ccc(N)o1:

| bond | radicals formed | bond dissociation enthalpy (kJ/mol) |
| --- | --- | --- |
| C-N | amino radical ([NH2]) + Nc1ccc([C]=O)o1 | 410.5 |
| C-C | N[C]=O + Nc1cc[c]o1 | 467.3 |
| C-N | NC(=O)c1cc[c]o1 + amino radical ([NH2]) | 468.1 |
| N-H | [NH]C(=O)c1ccc(N)o1 + hydrogen atom ([H]) | 463.5 |
| C-H | NC(=O)c1[c]cc(N)o1 + hydrogen atom ([H]) | 505.8 |
| C-H | NC(=O)c1c[c]c(N)o1 + hydrogen atom ([H]) | 505.4 |
| N-H | [NH]c1ccc(C(N)=O)o1 + hydrogen atom ([H]) | 330.1 |

NC(=O)c1ccc(N[N+](=O)[O-])o1:

| bond | radicals formed | bond dissociation enthalpy (kJ/mol) |
| --- | --- | --- |
| C-N | amino radical ([NH2]) + O=[C]c1ccc(N[N+](=O)[O-])o1 | 423.8 |
| C-C | N[C]=O + O=[N+]([O-])Nc1cc[c]o1 | 456.5 |
| C-N | NC(=O)c1cc[c]o1 + [NH][N+](=O)[O-] | 455.9 |
| N-H | [NH]C(=O)c1ccc(N[N+](=O)[O-])o1 + hydrogen atom ([H]) | 475.8 |
| C-H | NC(=O)c1[c]cc(N[N+](=O)[O-])o1 + hydrogen atom ([H]) | 509.9 |
| C-H | NC(=O)c1c[c]c(N[N+](=O)[O-])o1 + hydrogen atom ([H]) | 507.0 |
| N-H | NC(=O)c1ccc([N][N+](=O)[O-])o1 + hydrogen atom ([H]) | 344.0 |
| N-N | [NH]c1ccc(C(N)=O)o1 + O=[N+][O-] | 89.6 |

NC(=O)c1ccc(O)o1:

| bond | radicals formed | bond dissociation enthalpy (kJ/mol) |
| --- | --- | --- |
| C-N | amino radical ([NH2]) + O=[C]c1ccc(O)o1 | 410.7 |
| C-O | NC(=O)c1cc[c]o1 + hydroxyl radical ([OH]) | 494.0 |
| C-H | NC(=O)c1c[c]c(O)o1 + hydrogen atom ([H]) | 507.3 |
| O-H | NC(=O)c1ccc([O])o1 + hydrogen atom ([H]) | 278.2 |